Computed conformers of CC(=O)[C@](N)(O)Cc1ccc(C)cc1 (isolated molecules, atoms numbered as in the SMILES, hydrogens last, from a machine-learned potential, ±0.4 kJ/mol)

{"conformer": "1", "shape": "C1-C2-C4-N5 -41°; C2-C4-N5-H18 171°; C2-C4-O6-H20 -14°; C2-C4-C7-C8 -175°; C4-C7-C8-C9 -78°; hydrogen bond O6-H···O3 1.97 Å", "delta_e_kj_per_mol": 0.0}
{"conformer": "2", "shape": "C1-C2-C4-N5 -51°; C2-C4-N5-H18 172°; C2-C4-O6-H20 -6°; C2-C4-C7-C8 52°; C4-C7-C8-C9 -103°; hydrogen bond O6-H···O3 1.94 Å", "delta_e_kj_per_mol": 0.4}
{"conformer": "3", "shape": "C1-C2-C4-N5 -63°; C2-C4-N5-H18 172°; C2-C4-O6-H20 4°; C2-C4-C7-C8 53°; C4-C7-C8-C9 66°; hydrogen bond O6-H···O3 1.94 Å", "delta_e_kj_per_mol": 0.6}
{"conformer": "4", "shape": "C1-C2-C4-N5 -29°; C2-C4-N5-H18 -67°; C2-C4-O6-H20 -27°; C2-C4-C7-C8 -53°; C4-C7-C8-C9 -81°; hydrogen bond O6-H···O3 2.05 Å", "delta_e_kj_per_mol": 4.0}
{"conformer": "5", "shape": "C1-C2-C4-N5 152°; C2-C4-N5-H18 27°; C2-C4-O6-H20 98°; C2-C4-C7-C8 -170°; C4-C7-C8-C9 -78°; hydrogen bond N5-H···O3 2.17 Å", "delta_e_kj_per_mol": 4.7}